**Calculated effects of one substituent (isolated molecules, 298.15 K, ±0.5 kcal/mol)**

**Deprotonation enthalpy**

| substituent | molecule | product | deprotonation enthalpy (kcal/mol) |
| --- | --- | --- | --- |
| fluoro | N#CCNCF | N#C[CH-]NCF | 366.3 |
| acetamido | CC(=O)NCNCC#N | CC(=O)NCN[CH-]C#N | 363.6 |
| methyl | CCNCC#N | CCN[CH-]C#N | 374.2 |
| hydroxymethyl | N#CCNCCO | N#C[CH-]NCCO | 367.1 |
| phenyl | N#CCNCc1ccccc1 | N#C[CH-]NCc1ccccc1 | 371.2 |
| isopropyl | CC(C)CNCC#N | CC(C)CN[CH-]C#N | 372.7 |
| carbamoyl | N#CCNCC(N)=O | N#C[CH-]NCC(N)=O | 362.8 |
| vinyl | C=CCNCC#N | C=CCN[CH-]C#N | 372.6 |
| methylsulfonyl | CS(=O)(=O)CNCC#N | CS(=O)(=O)CN[CH-]C#N | 360.8 |
| nitro | N#CCNC[N+](=O)[O-] | N#C[CH-]NC[N+](=O)[O-] | 359.6 |
| carboxy | N#CCNCC(=O)O | N#C[CH-]NCC(=O)O | 359.3 |
| acetyl | CC(=O)CNCC#N | CC(=O)CN[CH-]C#N | 369.4 |
| trifluoromethyl | N#CCNCC(F)(F)F | N#C[CH-]NCC(F)(F)F | 364.7 |
| methoxy | COCNCC#N | COCN[CH-]C#N | 371.0 |
| tert-butyl | CC(C)(C)CNCC#N | CC(C)(C)CN[CH-]C#N | 373.7 |
| benzyl | N#CCNCCc1ccccc1 | N#C[CH-]NCCc1ccccc1 | 370.4 |
| methylthio | CSCNCC#N | CSCN[CH-]C#N | 368.5 |
| cyano | N#CCNCC#N | N#C[CH-]NCC#N | 361.2 |
| amino | N#CCNCN | N#C[CH-]NCN | 369.7 |
| aminomethyl | N#CCNCCN | N#C[CH-]NCCN | 370.9 |

**Proton affinity**

| substituent | molecule | product | proton affinity (kcal/mol) |
| --- | --- | --- | --- |
| tert-butyl | CC(C)(C)c1ncccn1 | CC(C)(C)c1nccc[nH+]1 | 222.2 |
| dimethylamino | CN(C)c1ncccn1 | CN(C)c1nccc[nH+]1 | 226.4 |
| nitro | O=[N+]([O-])c1ncccn1 | O=[N+]([O-])c1nccc[nH+]1 | 200.5 |
| hydroxy | Oc1ncccn1 | Oc1nccc[nH+]1 | 214.5 |
| ethyl | CCc1ncccn1 | CCc1nccc[nH+]1 | 218.9 |
| cyano | N#Cc1ncccn1 | N#Cc1nccc[nH+]1 | 198.7 |
| formyl | O=Cc1ncccn1 | O=Cc1nccc[nH+]1 | 212.5 |
| aminomethyl | NCc1ncccn1 | NCc1nccc[nH+]1 | 226.4 |
| methylthio | CSc1ncccn1 | CSc1nccc[nH+]1 | 218.4 |
| isopropyl | CC(C)c1ncccn1 | CC(C)c1nccc[nH+]1 | 219.5 |
| bromo | Brc1ncccn1 | Brc1nccc[nH+]1 | 208.7 |
| methoxy | COc1ncccn1 | COc1nccc[nH+]1 | 219.7 |
| methylsulfonyl | CS(=O)(=O)c1ncccn1 | CS(=O)(=O)c1nccc[nH+]1 | 209.8 |
| acetyl | CC(=O)c1ncccn1 | CC(=O)c1nccc[nH+]1 | 218.4 |
| carbamoyl | NC(=O)c1ncccn1 | NC(=O)c1nccc[nH+]1 | 219.9 |
| H | pyrimidine (c1cncnc1) | c1cnc[nH+]c1 | 211.9 |
| chloro | Clc1ncccn1 | Clc1nccc[nH+]1 | 207.6 |
| ethynyl | C#Cc1ncccn1 | C#Cc1nccc[nH+]1 | 213.8 |
| mercapto | Sc1ncccn1 | Sc1nccc[nH+]1 | 213.1 |
| acetoxy | CC(=O)Oc1ncccn1 | CC(=O)Oc1nccc[nH+]1 | 217.8 |

| substituent | molecule | product | proton affinity (kcal/mol) |
| --- | --- | --- | --- |
| methyl | CC(O)C(=O)OCCl | CC(O)C(=O)[OH+]CCl | 177.7 |
| cyano | N#CC(O)C(=O)OCCl | N#CC(O)C(=O)[OH+]CCl | 162.6 |
| H | O=C(CO)OCCl | O=C(CO)[OH+]CCl | 174.5 |
| hydroxy | O=C(OCCl)C(O)O | O=C([OH+]CCl)C(O)O | 173.9 |
| tert-butyl | CC(C)(C)C(O)C(=O)OCCl | CC(C)(C)C(O)C(=O)[OH+]CCl | 182.0 |
| fluoro | O=C(OCCl)C(O)F | O=C([OH+]CCl)C(O)F | 166.0 |
| ethyl | CCC(O)C(=O)OCCl | CCC(O)C(=O)[OH+]CCl | 178.8 |
| vinyl | C=CC(O)C(=O)OCCl | C=CC(O)C(=O)[OH+]CCl | 178.1 |
| formyl | O=CC(O)C(=O)OCCl | O=CC(O)C(=O)[OH+]CCl | 174.2 |
| benzyl | O=C(OCCl)C(O)Cc1ccccc1 | O=C([OH+]CCl)C(O)Cc1ccccc1 | 182.2 |
| isopropyl | CC(C)C(O)C(=O)OCCl | CC(C)C(O)C(=O)[OH+]CCl | 181.5 |
| phenyl | O=C(OCCl)C(O)c1ccccc1 | O=C([OH+]CCl)C(O)c1ccccc1 | 180.9 |
| methoxy | COC(O)C(=O)OCCl | COC(O)C(=O)[OH+]CCl | 176.1 |
| chloro | O=C(OCCl)C(O)Cl | O=C([OH+]CCl)C(O)Cl | 166.5 |
| ethynyl | C#CC(O)C(=O)OCCl | C#CC(O)C(=O)[OH+]CCl | 174.8 |
| bromo | O=C(OCCl)C(O)Br | O=C([OH+]CCl)C(O)Br | 168.3 |
| trifluoromethyl | O=C(OCCl)C(O)C(F)(F)F | O=C([OH+]CCl)C(O)C(F)(F)F | 167.5 |
| nitro | O=C(OCCl)C(O)[N+](=O)[O-] | O=C([OH+]CCl)C(O)[N+](=O)[O-] | 162.8 |
| methylthio | CSC(O)C(=O)OCCl | CSC(O)C(=O)[OH+]CCl | 176.4 |
| cyclopropyl | O=C(OCCl)C(O)C1CC1 | O=C([OH+]CCl)C(O)C1CC1 | 178.7 |